# Electron affinities of radicals (computed, isolated molecules, 298.15 K, machine-learned potential, ±0.5 kcal/mol)

radical: anion | electron affinity (kcal/mol)
[CH2]C(=O)c1ccccc1OCC: [CH2-]C(=O)c1ccccc1OCC | 46.5